Molecules relaxed and distorted: calculated positions (Å); atoms in the order of the SMILES, hydrogens last

## O=C(C[N+](=O)[O-])NCCO

Relaxed:
atom,x (Å),y (Å),z (Å)
O1,0.040,1.557,0.764
C2,-0.264,0.372,0.737
C3,-1.285,-0.105,1.765
N4,-1.155,-1.533,2.175
O5,-1.307,-2.383,1.302
O6,-0.915,-1.766,3.343
N7,0.197,-0.519,-0.146
C8,1.216,-0.199,-1.142
C9,0.782,0.817,-2.195
O10,0.976,2.153,-1.801
H11,-1.174,0.497,2.658
H12,-2.284,0.000,1.348
H13,-0.179,-1.451,-0.101
H14,2.107,0.178,-0.639
H15,1.468,-1.141,-1.624
H16,1.393,0.668,-3.084
H17,-0.260,0.621,-2.469
H18,0.645,2.236,-0.896

24.9 kcal/mol higher:
atom,x (Å),y (Å),z (Å)
O1,0.040,1.557,0.764
C2,-0.264,0.372,0.737
C3,-1.285,-0.105,1.765
N4,-1.155,-1.533,2.175
O5,-1.307,-2.383,1.302
O6,-0.915,-1.766,3.343
N7,0.197,-0.519,-0.146
C8,1.216,-0.199,-1.142
C9,0.660,0.847,-2.017
O10,0.976,2.153,-1.801
H11,-1.174,0.497,2.658
H12,-2.284,0.000,1.348
H13,-0.179,-1.451,-0.101
H14,2.107,0.178,-0.639
H15,1.468,-1.141,-1.624
H16,1.393,0.668,-3.084
H17,-0.260,0.621,-2.469
H18,0.645,2.236,-0.896

## C[S@](=O)C[C@H](N)[N+](=O)[O-]

Relaxed:
atom,x (Å),y (Å),z (Å)
C1,-1.540,0.439,-1.813
S2,0.073,1.197,-1.599
O3,1.066,0.283,-2.212
C4,0.247,0.988,0.209
C5,0.654,-0.429,0.561
N6,-0.439,-1.322,0.636
N7,1.440,-0.329,1.892
O8,2.527,0.218,1.842
O9,0.914,-0.780,2.897
H10,-1.741,0.471,-2.881
H11,-1.511,-0.582,-1.446
H12,-2.280,1.033,-1.279
H13,1.043,1.676,0.484
H14,-0.681,1.286,0.697
H15,1.397,-0.774,-0.157
H16,-1.040,-1.095,1.418
H17,-0.131,-2.277,0.752

130.2 kcal/mol higher:
atom,x (Å),y (Å),z (Å)
C1,-1.527,0.437,-1.844
S2,0.254,1.086,-1.430
O3,1.175,0.356,-2.087
C4,0.242,1.075,0.124
C5,0.567,-0.369,0.515
N6,-0.615,-1.214,0.635
N7,1.242,-0.270,1.761
O8,2.534,0.167,1.821
O9,0.943,-0.901,2.947
H10,-1.902,0.535,-2.831
H11,-1.631,-0.571,-1.352
H12,-2.240,1.089,-1.331
H13,0.920,1.693,0.556
H14,-0.683,1.327,0.813
H15,1.260,-0.772,-0.263
H16,-1.166,-1.084,1.549
H17,-0.261,-2.423,0.801

## C#Cc1cc(=O)cco1

35.6 kcal/mol higher:
atom,x (Å),y (Å),z (Å)
C1,1.731,-2.529,1.359
C2,1.127,-1.549,0.887
C3,0.366,-0.527,0.282
C4,0.103,0.707,0.888
C5,-0.570,1.609,0.294
O6,-0.759,2.752,0.750
C7,-1.071,1.159,-1.005
C8,-0.823,0.055,-1.586
O9,-0.210,-0.915,-0.908
H10,2.346,-3.263,1.767
H11,0.622,0.861,1.819
H12,-1.709,1.924,-1.687
H13,-1.160,-0.373,-2.511

Relaxed:
atom,x (Å),y (Å),z (Å)
C1,1.757,-2.517,1.370
C2,1.124,-1.630,0.858
C3,0.378,-0.565,0.272
C4,0.185,0.635,0.855
C5,-0.595,1.679,0.195
O6,-0.793,2.778,0.689
C7,-1.108,1.274,-1.111
C8,-0.853,0.051,-1.596
O9,-0.125,-0.890,-0.949
H10,2.314,-3.299,1.824
H11,0.611,0.830,1.827
H12,-1.697,1.971,-1.686
H13,-1.197,-0.319,-2.548

## CC(=O)O[C@H]1O[C@H]1[S@](C)=O

Relaxed:
atom,x (Å),y (Å),z (Å)
C1,-1.583,2.471,-1.654
C2,-0.363,1.617,-1.773
O3,0.590,1.816,-2.469
O4,-0.464,0.529,-0.946
C5,0.627,-0.324,-0.973
O6,1.595,-0.120,0.035
C7,0.751,-1.272,0.120
S8,-0.453,-1.276,1.464
C9,0.797,-1.501,2.735
O10,-1.170,-2.564,1.323
H11,-1.555,3.248,-2.408
H12,-2.476,1.861,-1.760
H13,-1.604,2.918,-0.662
H14,1.020,-0.521,-1.960
H15,1.215,-2.244,-0.020
H16,1.476,-0.651,2.718
H17,0.273,-1.552,3.686
H18,1.323,-2.436,2.545

5.9 kcal/mol higher:
atom,x (Å),y (Å),z (Å)
C1,-1.583,2.471,-1.654
C2,-0.363,1.617,-1.773
O3,0.590,1.816,-2.469
O4,-0.464,0.529,-0.946
C5,0.627,-0.324,-0.973
O6,1.692,-0.100,0.136
C7,0.751,-1.272,0.120
S8,-0.453,-1.276,1.464
C9,0.797,-1.501,2.735
O10,-1.170,-2.564,1.323
H11,-1.555,3.248,-2.408
H12,-2.476,1.861,-1.760
H13,-1.604,2.918,-0.662
H14,1.020,-0.521,-1.960
H15,1.215,-2.244,-0.020
H16,1.476,-0.651,2.718
H17,0.273,-1.552,3.686
H18,1.323,-2.436,2.545

## Clc1ccc([C@H](Br)CCc2ccncc2)cc1

Relaxed:
atom,x (Å),y (Å),z (Å)
Cl1,3.197,-5.298,-0.239
C2,2.227,-3.897,0.063
C3,2.782,-2.635,-0.087
C4,1.996,-1.517,0.169
C5,0.668,-1.651,0.565
C6,-0.162,-0.426,0.798
Br7,-0.681,-0.340,2.700
C8,-1.400,-0.355,-0.079
C9,-2.187,0.953,0.043
C10,-1.348,2.149,-0.310
C11,-0.786,2.963,0.669
C12,0.027,4.025,0.288
N13,0.314,4.324,-0.981
C14,-0.232,3.542,-1.917
C15,-1.055,2.460,-1.636
C16,0.132,-2.931,0.709
C17,0.904,-4.056,0.460
H18,3.814,-2.531,-0.392
H19,2.425,-0.530,0.058
H20,0.450,0.463,0.665
H21,-1.055,-0.475,-1.110
H22,-2.053,-1.199,0.142
H23,-3.046,0.900,-0.628
H24,-2.568,1.055,1.058
H25,-0.974,2.771,1.718
H26,0.472,4.666,1.039
H27,0.002,3.797,-2.942
H28,-1.467,1.872,-2.445
H29,-0.890,-3.053,1.043
H30,0.495,-5.048,0.577

258.5 kcal/mol higher:
atom,x (Å),y (Å),z (Å)
Cl1,3.083,-5.383,-0.110
C2,2.164,-3.883,0.004
C3,2.930,-2.788,-0.077
C4,1.857,-1.378,0.030
C5,0.803,-1.655,0.717
C6,-0.248,-0.429,0.754
Br7,-0.831,-0.256,2.596
C8,-1.290,-0.340,0.021
C9,-2.225,1.062,0.060
C10,-1.347,2.029,-0.435
C11,-0.777,2.956,0.656
C12,0.074,3.967,0.355
N13,0.093,4.365,-0.815
C14,-0.399,3.738,-1.963
C15,-1.092,2.557,-1.525
C16,0.210,-2.929,0.899
C17,0.949,-4.029,0.614
H18,3.787,-2.449,-0.205
H19,2.527,-0.576,0.122
H20,0.613,0.484,0.678
H21,-0.958,-0.343,-1.168
H22,-2.006,-1.223,0.178
H23,-3.067,0.900,-0.466
H24,-2.571,1.081,0.900
H25,-0.830,2.668,1.699
H26,0.519,4.759,1.111
H27,0.155,3.549,-2.886
H28,-1.396,1.920,-2.365
H29,-0.933,-3.044,0.854
H30,0.460,-5.127,0.467

## N/N=C\C=C\c1ccccc1

10.5 kcal/mol higher:
atom,x (Å),y (Å),z (Å)
N1,1.854,1.141,-3.647
N2,2.185,-0.188,-3.448
C3,1.753,-0.749,-2.375
C4,0.953,-0.148,-1.323
C5,0.452,-0.884,-0.315
C6,-0.384,-0.475,0.885
C7,-0.914,-1.334,1.682
C8,-1.683,-0.926,2.765
C9,-1.883,0.427,3.005
C10,-1.308,1.369,2.155
C11,-0.542,0.962,1.073
H12,0.904,1.369,-3.383
H13,1.998,1.354,-4.621
H14,2.044,-1.786,-2.254
H15,0.792,0.922,-1.346
H16,0.634,-1.955,-0.331
H17,-0.758,-2.389,1.497
H18,-2.122,-1.665,3.422
H19,-2.477,0.749,3.849
H20,-1.451,2.424,2.342
H21,-0.092,1.707,0.434

Relaxed:
atom,x (Å),y (Å),z (Å)
N1,1.854,1.141,-3.647
N2,2.185,-0.188,-3.448
C3,1.753,-0.749,-2.375
C4,0.953,-0.148,-1.323
C5,0.452,-0.884,-0.315
C6,-0.338,-0.400,0.816
C7,-0.914,-1.334,1.682
C8,-1.683,-0.926,2.765
C9,-1.883,0.427,3.005
C10,-1.308,1.369,2.155
C11,-0.542,0.962,1.073
H12,0.904,1.369,-3.383
H13,1.998,1.354,-4.621
H14,2.044,-1.786,-2.254
H15,0.792,0.922,-1.346
H16,0.634,-1.955,-0.331
H17,-0.758,-2.389,1.497
H18,-2.122,-1.665,3.422
H19,-2.477,0.749,3.849
H20,-1.451,2.424,2.342
H21,-0.092,1.707,0.434